Conformers (calculated, isolated molecules, atoms numbered as in the SMILES, hydrogens last, ±0.4 kJ/mol)

**O=[N+]([O-])[C@@H]1CCCOCC1**

conformer,shape,ΔE (kJ/mol)
1,O1-N2-C4-C5 54°,0.0
2,O1-N2-C4-C5 -96°,0.8
3,O1-N2-C4-C5 58°,3.0
4,O1-N2-C4-C5 79°,5.7

**C=Cc1cccc(NC(=O)Cc2ccccc2)c1**

conformer,shape,ΔE (kJ/mol)
1,C1-C2-C3-C4 -177°; C6-C7-N8-C9 179°; C7-N8-C9-O10 0°; N8-C9-C11-C12 1°; C9-C11-C12-C13 90°,0.0
2,C1-C2-C3-C4 177°; C6-C7-N8-C9 1°; C7-N8-C9-O10 -1°; N8-C9-C11-C12 -2°; C9-C11-C12-C13 -88°,1.1
3,C1-C2-C3-C4 2°; C6-C7-N8-C9 1°; C7-N8-C9-O10 0°; N8-C9-C11-C12 -1°; C9-C11-C12-C13 -87°,1.2
4,C1-C2-C3-C4 4°; C6-C7-N8-C9 -177°; C7-N8-C9-O10 0°; N8-C9-C11-C12 -10°; C9-C11-C12-C13 93°,1.3
5,C1-C2-C3-C4 4°; C6-C7-N8-C9 -1°; C7-N8-C9-O10 1°; N8-C9-C11-C12 -2°; C9-C11-C12-C13 -91°,1.3